Heats of reaction (calculated, gas phase, 298.15 K, from a machine-learned potential, ±0.03 eV)

| reaction | type | ΔH (eV) | Gibbs energy of reaction (eV) | log10 K |
| --- | --- | --- | --- | --- |
| C=C(C)COC(=O)C=CC(N)=O + C=CC=C (1,3-butadiene) → CC1(COC(=O)C=CC(N)=O)CC=CCC1 | Diels-Alder reaction with 1,3-butadiene | -1.723 | -1.036 | 17.5 |
| C=C(C)COC(=O)C=CC(N)=O + Cl (hydrogen chloride) → CC(CCl)COC(=O)C=CC(N)=O | addition of hydrogen chloride to the C=C bond | -0.592 | -0.103 | 1.7 |
| C=C(C)COC(=O)C=CC(N)=O + Br (hydrogen bromide) → CC(CBr)COC(=O)C=CC(N)=O | addition of hydrogen bromide to the C=C bond | -0.687 | -0.176 | 3.0 |
| C=C(C)COC(=O)C=CC(N)=O + BrBr (bromine) → CC(Br)(CBr)COC(=O)C=CC(N)=O | addition of bromine to the C=C bond | -1.189 | -0.618 | 10.4 |
| C=C(C)COC(=O)C=CC(N)=O + C (methane) → C=CC (propene) + CCOC(=O)C=CC(N)=O | exchange of groups with methane | 0.192 | 0.096 | -1.6 |
| C=C(C)COC(=O)C=CC(N)=O + C=CC=C (1,3-butadiene) → C=C(C)COC(=O)C1CC=CCC1C(N)=O | Diels-Alder reaction with 1,3-butadiene | -1.786 | -1.072 | 18.1 |
| C=C(C)COC(=O)C=CC(N)=O + O (water) → C=C(C)COC(=O)C(O)CC(N)=O | addition of water to the C=C bond | -0.532 | 0.022 | -0.4 |
| C=C(C)COC(=O)C=CC(N)=O + O (water) → CC(CO)COC(=O)C=CC(N)=O | addition of water to the C=C bond | -0.327 | 0.186 | -3.1 |